## Effects of one substituent, computed (isolated molecules, 298.15 K, from a machine-learned potential, ±3 kJ/mol)

### Bond dissociation enthalpy

substituent: molecule; product; bond dissociation enthalpy (kJ/mol)
acetoxy: CC(=O)OCC(=O)Nc1cccc(C(C)(C)C)c1; CC(=O)OCC(=O)[N]c1cccc(C(C)(C)C)c1 + [H]; 396
hydroxy: CC(C)(C)c1cccc(NC(=O)CO)c1; CC(C)(C)c1cccc([N]C(=O)CO)c1 + [H]; 400
methyl: CCC(=O)Nc1cccc(C(C)(C)C)c1; CCC(=O)[N]c1cccc(C(C)(C)C)c1 + [H]; 400
isopropyl: CC(C)CC(=O)Nc1cccc(C(C)(C)C)c1; CC(C)CC(=O)[N]c1cccc(C(C)(C)C)c1 + [H]; 401
H: CC(=O)Nc1cccc(C(C)(C)C)c1; CC(=O)[N]c1cccc(C(C)(C)C)c1 + [H]; 401
tert-butyl: CC(C)(C)CC(=O)Nc1cccc(C(C)(C)C)c1; CC(C)(C)CC(=O)[N]c1cccc(C(C)(C)C)c1 + [H]; 402
hydroxymethyl: CC(C)(C)c1cccc(NC(=O)CCO)c1; CC(C)(C)c1cccc([N]C(=O)CCO)c1 + [H]; 403
trifluoromethyl: CC(C)(C)c1cccc(NC(=O)CC(F)(F)F)c1; CC(C)(C)c1cccc([N]C(=O)CC(F)(F)F)c1 + [H]; 404
methylsulfonyl: CC(C)(C)c1cccc(NC(=O)CS(C)(=O)=O)c1; CC(C)(C)c1cccc([N]C(=O)CS(C)(=O)=O)c1 + [H]; 404
cyclopropyl: CC(C)(C)c1cccc(NC(=O)CC2CC2)c1; CC(C)(C)c1cccc([N]C(=O)CC2CC2)c1 + [H]; 404
methylthio: CSCC(=O)Nc1cccc(C(C)(C)C)c1; CSCC(=O)[N]c1cccc(C(C)(C)C)c1 + [H]; 405
nitro: CC(C)(C)c1cccc(NC(=O)C[N+](=O)[O-])c1; CC(C)(C)c1cccc([N]C(=O)C[N+](=O)[O-])c1 + [H]; 407
bromo: CC(C)(C)c1cccc(NC(=O)CBr)c1; CC(C)(C)c1cccc([N]C(=O)CBr)c1 + [H]; 407
mercapto: CC(C)(C)c1cccc(NC(=O)CS)c1; CC(C)(C)c1cccc([N]C(=O)CS)c1 + [H]; 407
cyano: CC(C)(C)c1cccc(NC(=O)CC#N)c1; CC(C)(C)c1cccc([N]C(=O)CC#N)c1 + [H]; 408
acetamido: CC(=O)NCC(=O)Nc1cccc(C(C)(C)C)c1; CC(=O)NCC(=O)[N]c1cccc(C(C)(C)C)c1 + [H]; 408
carbamoyl: CC(C)(C)c1cccc(NC(=O)CC(N)=O)c1; CC(C)(C)c1cccc([N]C(=O)CC(N)=O)c1 + [H]; 408
carboxy: CC(C)(C)c1cccc(NC(=O)CC(=O)O)c1; CC(C)(C)c1cccc([N]C(=O)CC(=O)O)c1 + [H]; 408
aminomethyl: CC(C)(C)c1cccc(NC(=O)CCN)c1; CC(C)(C)c1cccc([N]C(=O)CCN)c1 + [H]; 409
formyl: CC(C)(C)c1cccc(NC(=O)CC=O)c1; CC(C)(C)c1cccc([N]C(=O)CC=O)c1 + [H]; 410
vinyl: C=CCC(=O)Nc1cccc(C(C)(C)C)c1; C=CCC(=O)[N]c1cccc(C(C)(C)C)c1 + [H]; 410
ethynyl: C#CCC(=O)Nc1cccc(C(C)(C)C)c1; C#CCC(=O)[N]c1cccc(C(C)(C)C)c1 + [H]; 410
amino: CC(C)(C)c1cccc(NC(=O)CN)c1; CC(C)(C)c1cccc([N]C(=O)CN)c1 + [H]; 412
chloro: CC(C)(C)c1cccc(NC(=O)CCl)c1; CC(C)(C)c1cccc([N]C(=O)CCl)c1 + [H]; 413
acetyl: CC(=O)CC(=O)Nc1cccc(C(C)(C)C)c1; CC(=O)CC(=O)[N]c1cccc(C(C)(C)C)c1 + [H]; 413
methoxycarbonyl: COC(=O)CC(=O)Nc1cccc(C(C)(C)C)c1; COC(=O)CC(=O)[N]c1cccc(C(C)(C)C)c1 + [H]; 414
ethyl: CCCC(=O)Nc1cccc(C(C)(C)C)c1; CCCC(=O)[N]c1cccc(C(C)(C)C)c1 + [H]; 414
methoxy: COCC(=O)Nc1cccc(C(C)(C)C)c1; COCC(=O)[N]c1cccc(C(C)(C)C)c1 + [H]; 415
dimethylamino: CN(C)CC(=O)Nc1cccc(C(C)(C)C)c1; CN(C)CC(=O)[N]c1cccc(C(C)(C)C)c1 + [H]; 419
fluoro: CC(C)(C)c1cccc(NC(=O)CF)c1; CC(C)(C)c1cccc([N]C(=O)CF)c1 + [H]; 423

### Deprotonation enthalpy

substituent: molecule; product; deprotonation enthalpy (kJ/mol)
cyano: N#CC(=O)CCC(=O)OC(F)(F)F; N#CC(=O)C[CH-]C(=O)OC(F)(F)F; 1412
carboxymethyl: O=C(O)CC(=O)CCC(=O)OC(F)(F)F; O=C(O)CC(=O)C[CH-]C(=O)OC(F)(F)F; 1425
acetamido: CC(=O)NC(=O)CCC(=O)OC(F)(F)F; CC(=O)NC(=O)C[CH-]C(=O)OC(F)(F)F; 1436
H: O=CCCC(=O)OC(F)(F)F; O=CC[CH-]C(=O)OC(F)(F)F; 1439
methylthio: CSC(=O)CCC(=O)OC(F)(F)F; CSC(=O)C[CH-]C(=O)OC(F)(F)F; 1439
trimethylsilyl: C[Si](C)(C)C(=O)CCC(=O)OC(F)(F)F; C[Si](C)(C)C(=O)C[CH-]C(=O)OC(F)(F)F; 1440

### Proton affinity

substituent: molecule; product; proton affinity (kJ/mol)
nitro: CC#CCSSC[N+](=O)[O-]; CC#CCS[SH+]C[N+](=O)[O-]; 762
4-nitrophenyl: CC#CCSSCc1ccc([N+](=O)[O-])cc1; CC#CCS[SH+]Cc1ccc([N+](=O)[O-])cc1; 804
bromo: CC#CCSSCBr; CC#CCS[SH+]CBr; 807
methylsulfonyl: CC#CCSSCS(C)(=O)=O; CC#CCS[SH+]CS(C)(=O)=O; 811
chloromethyl: CC#CCSSCCCl; CC#CCS[SH+]CCCl; 818
silyl: CC#CCSSC[SiH3]; CC#CCS[SH+]C[SiH3]; 825
4-chlorophenyl: CC#CCSSCc1ccc(Cl)cc1; CC#CCS[SH+]Cc1ccc(Cl)cc1; 826
methyl: CC#CCSSCC; CC#CCS[SH+]CC; 829
H: CC#CCSSC; CC#CCS[SH+]C; 829
isopropyl: CC#CCSSCC(C)C; CC#CCS[SH+]CC(C)C; 834
benzyl: CC#CCSSCCc1ccccc1; CC#CCS[SH+]CCc1ccccc1; 839